Calculated geometry (gas phase, Å, at the energy minimum)

CN(c1cccnc1)[C@@H]1CCOc2c1ccnc2OC/C=N/O, C16H18N4O3

Rotational constants (GHz): 0.867, 0.101, 0.099

41
CN(c1cccnc1)[C@@H]1CCOc2c1ccnc2OC/C=N/O C16H18N4O3
H 2.177 1.149 -1.603
C 1.666 0.957 -0.660
C -0.477 0.151 0.307
H 2.054 -1.166 -0.636
H -0.291 1.782 -0.981
C -0.686 -1.016 5.485
C 0.459 2.678 -4.685
H 3.297 -0.200 0.175
N 0.103 0.581 -5.758
H -1.090 -1.706 -2.729
C -0.218 -2.052 4.520
C -0.041 0.024 -4.558
C -2.416 -0.391 1.606
C 0.311 2.100 -3.434
C -0.365 -0.941 2.441
O 0.434 -1.466 3.386
O 1.645 -0.512 1.273
C 0.295 -0.419 1.298
H -0.374 -1.728 -1.126
N -1.666 -0.930 2.591
C 2.231 -0.287 -0.010
C -0.238 -1.367 -2.140
C 0.033 0.728 -3.338
H 0.669 3.734 -4.773
C 0.345 1.891 -5.822
O -0.733 -0.016 7.444
H -1.054 -2.661 4.181
H -0.268 -0.124 8.276
C -1.873 0.156 0.471
N -0.176 -1.024 6.651
H 0.538 -2.671 4.994
N -0.178 0.082 -2.129
H -2.503 0.587 -0.294
H 0.418 2.718 -2.556
H 0.459 2.314 -6.810
H -0.231 -1.039 -4.564
H -3.485 -0.406 1.767
C 0.161 0.793 -0.898
H 1.841 1.810 -0.000
H 0.668 -1.821 -2.557
H -1.441 -0.293 5.194

CC(=O)CCN(C)/C=C/c1cccs1, C11H15NOS

Rotational constants (GHz): 1.401, 0.237, 0.235

29
CC(=O)CCN(C)/C=C/c1cccs1 C11H15NOS
C 4.711 -0.603 -1.575
N -0.510 -0.590 1.439
H -2.758 1.451 -1.520
C 3.651 1.199 -0.579
H -2.305 -1.545 1.850
C -3.627 0.831 -1.292
H -1.554 -0.797 -1.008
H -2.821 -1.955 -0.661
C -1.577 -1.494 1.042
H -1.090 1.435 1.169
H 5.573 1.368 -1.669
H -1.137 -2.484 0.922
S 3.302 -1.309 -0.891
C -2.283 -1.094 -0.251
C 1.513 0.359 0.470
C -0.900 0.700 1.962
C 4.767 0.736 -1.329
H -3.802 0.193 -2.158
H 3.505 2.227 -0.282
H -4.489 1.464 -1.107
H -1.805 0.587 2.552
C -3.324 -0.004 -0.077
C 0.636 -0.644 0.681
C 2.755 0.207 -0.265
H -0.103 1.088 2.596
H 0.829 -1.624 0.255
O -3.893 0.167 0.979
H 1.323 1.348 0.863
H 5.413 -1.215 -2.114

CC(=O)[C@@H]1CCCC[C@@H]1N(C)C, C10H19NO

Rotational constants (GHz): 1.116, 0.902, 0.632

31
CC(=O)[C@@H]1CCCC[C@@H]1N(C)C C10H19NO
C 0.498 -0.600 2.238
H -2.424 0.963 1.981
H 1.662 0.755 0.250
H 1.710 0.535 -2.318
C 0.760 1.361 0.159
C 0.788 2.101 -1.176
C -1.472 0.705 2.440
H -0.362 -0.568 -3.058
H 1.665 2.747 -1.227
C 0.789 1.115 -2.338
N -0.712 -0.163 1.556
H 0.755 2.073 0.987
H -0.645 -2.775 0.690
H -1.324 0.746 -2.404
H -0.091 2.751 -1.245
C -0.053 -2.969 -0.204
C 0.478 -1.667 -0.743
C -0.406 0.170 -2.254
C -0.538 -0.552 -0.904
H 0.213 -1.207 3.098
O 1.650 -1.529 -1.034
H 1.120 -1.208 1.586
H 0.763 -3.655 0.004
H -1.526 -1.014 -0.845
H -1.674 0.178 3.372
H -0.724 -3.410 -0.945
H 1.110 0.236 2.602
C -0.481 0.473 0.250
H -1.348 1.120 0.080
H 0.756 1.652 -3.287
H -0.940 1.636 2.689

CC(=O)[C@@H]1CCCC[C@H]1N(C)C, C10H19NO

Rotational constants (GHz): 1.011, 0.906, 0.595

31
CC(=O)[C@@H]1CCCC[C@H]1N(C)C C10H19NO
H -1.158 2.266 -0.339
H -3.279 1.340 0.582
H 2.747 -2.934 -0.324
C -1.504 -1.609 0.231
H -0.897 1.503 1.224
C -0.112 0.378 -0.442
H -2.842 0.530 -0.913
C 2.134 -2.275 0.282
C -2.545 -0.677 0.839
H 2.688 -1.369 0.531
C -1.158 1.305 0.180
C -2.545 0.672 0.130
C 1.419 1.857 -1.599
C 0.888 -1.884 -0.462
H 0.209 -0.856 1.298
O 0.665 -2.264 -1.592
H 1.596 0.794 1.558
H 2.470 2.133 -1.676
H 1.119 1.388 -2.534
H 1.866 -2.765 1.220
H -1.755 -1.822 -0.810
H -2.325 -0.525 1.900
H -1.492 -2.565 0.758
H 2.797 1.698 0.639
H -0.402 0.179 -1.478
N 1.252 0.915 -0.508
H 1.230 2.435 1.000
H -3.532 -1.137 0.783
C -0.106 -0.985 0.258
C 1.731 1.493 0.735
H 0.839 2.783 -1.468

CO[C@@H]1CCCC[C@H]1CNS(=O)(=O)c1ccccc1, C14H21NO3S

Rotational constants (GHz): 0.521, 0.225, 0.201

40
CO[C@@H]1CCCC[C@H]1CNS(=O)(=O)c1ccccc1 C14H21NO3S
H -3.166 0.309 -0.837
O -1.656 0.622 0.466
H 2.751 -0.246 -2.603
C -0.805 0.002 1.427
C -0.574 -0.785 3.800
C 1.484 -1.774 -3.459
H 1.387 -0.455 4.646
O 2.482 2.194 -2.137
C 0.750 0.445 -2.911
O 0.217 2.973 -2.846
H 2.265 -2.519 -3.501
C 1.391 0.196 2.591
H -2.144 -1.116 -0.550
S 1.065 2.031 -2.193
C -0.530 0.154 -3.376
H -0.004 -3.057 -4.318
H 2.219 1.329 0.394
C -0.798 -1.111 -3.881
C 1.762 -0.509 -2.950
H -2.406 -0.751 2.658
H 1.285 -0.030 -0.237
H -3.330 -0.600 0.674
H -0.325 -1.803 3.484
C 0.207 -2.075 -3.920
H -0.525 -0.994 1.048
H -1.083 -0.870 4.761
H 0.467 1.011 4.350
H 0.186 1.836 1.891
C -2.623 -0.252 -0.081
N 0.534 1.917 -0.660
C 0.707 0.025 3.941
H 1.714 -0.784 2.222
H -1.812 0.843 3.105
C 1.207 0.964 0.225
H -1.785 -1.343 -4.255
C -1.503 -0.151 2.771
H 2.290 0.806 2.692
H -1.291 0.922 -3.358
C 0.468 0.834 1.551
H -0.476 1.815 -0.625

N#CC[C@@H](O)CC(=O)OO, C5H7NO4

Rotational constants (GHz): 2.382, 0.697, 0.560

17
N#CC[C@@H](O)CC(=O)OO C5H7NO4
C 0.399 1.432 -0.745
H -2.008 0.718 -0.243
N 1.584 -3.172 0.755
H -1.475 -2.415 1.005
C -0.689 -0.635 0.119
O -0.602 1.803 -1.319
O 1.491 3.083 -1.889
H 1.440 -0.182 0.162
O -1.919 -0.005 0.389
H -0.681 -1.052 -0.893
H 0.537 3.042 -2.106
C -0.599 -1.779 1.123
H -0.614 -1.376 2.136
C 0.610 -2.576 0.934
C 0.484 0.329 0.267
H 0.452 0.787 1.258
O 1.592 1.997 -0.953